# Bond dissociation enthalpies (computed, isolated molecules, 298.15 K, some bonds left out, machine-learned potential, ±0.5 kcal/mol)

## NC(O)(Br)CBr

| bond | radicals formed | bond dissociation enthalpy (kcal/mol) |
| --- | --- | --- |
| C-C | N[C](O)Br + [CH2]Br | 83.8 |
| C-N | [NH2] (amino radical) + O[C](Br)CBr | 88.7 |
| C-O | N[C](Br)CBr + [OH] (hydroxyl radical) | 91.7 |
| C-H | NC(O)(Br)[CH]Br + [H] (hydrogen atom) | 99.4 |

## NC(O)(CB(O)O)c1cccs1

| bond | radicals formed | bond dissociation enthalpy (kcal/mol) |
| --- | --- | --- |
| C-C | N[C](O)c1cccs1 + [CH2]B(O)O | 72.6 |
| C-N | [NH2] (amino radical) + OB(O)C[C](O)c1cccs1 | 75.6 |
| C-O | N[C](CB(O)O)c1cccs1 + [OH] (hydroxyl radical) | 81.8 |
| C-H | NC(O)([CH]B(O)O)c1cccs1 + [H] (hydrogen atom) | 96.8 |
| C-C | N[C](O)CB(O)O + [c]1cccs1 | 103.1 |
| N-H | [NH]C(O)(CB(O)O)c1cccs1 + [H] (hydrogen atom) | 103.6 |
| O-H | NC([O])(CB(O)O)c1cccs1 + [H] (hydrogen atom) | 105.8 |
| C-B | [CH2]C(N)(O)c1cccs1 + O[B]O | 108.2 |
| C-H | NC(O)(CB(O)O)c1c[c]cs1 + [H] (hydrogen atom) | 114.8 |
| C-H | NC(O)(CB(O)O)c1[c]ccs1 + [H] (hydrogen atom) | 114.9 |
| O-H | NC(O)(CB([O])O)c1cccs1 + [H] (hydrogen atom) | 115.4 |
| C-H | NC(O)(CB(O)O)c1cc[c]s1 + [H] (hydrogen atom) | 117.1 |
| B-O | NC(O)(C[B]O)c1cccs1 + [OH] (hydroxyl radical) | 150.7 |

## NC(O)(CC(=O)O)Cc1ccco1

| bond | radicals formed | bond dissociation enthalpy (kcal/mol) |
| --- | --- | --- |
| C-C | N[C](O)CC(=O)O + [CH2]c1ccco1 | 70.8 |
| C-C | N[C](O)Cc1ccco1 + [CH2]C(=O)O | 84.1 |
| C-H | NC(O)([CH]c1ccco1)CC(=O)O + [H] (hydrogen atom) | 87.8 |
| C-N | [NH2] (amino radical) + O=C(O)C[C](O)Cc1ccco1 | 88.5 |
| C-C | [CH2]C(N)(O)Cc1ccco1 + O=[C]O | 95.2 |
| C-O | N[C](CC(=O)O)Cc1ccco1 + [OH] (hydroxyl radical) | 95.6 |
| C-H | NC(O)([CH]C(=O)O)Cc1ccco1 + [H] (hydrogen atom) | 97.3 |
| N-H | [NH]C(O)(CC(=O)O)Cc1ccco1 + [H] (hydrogen atom) | 103.2 |
| O-H | NC([O])(CC(=O)O)Cc1ccco1 + [H] (hydrogen atom) | 108.1 |
| O-H | NC(O)(CC([O])=O)Cc1ccco1 + [H] (hydrogen atom) | 110.6 |
| C-O | NC(O)(C[C]=O)Cc1ccco1 + [OH] (hydroxyl radical) | 110.7 |
| C-C | [CH2]C(N)(O)CC(=O)O + [c]1ccco1 | 114.0 |
| C-H | NC(O)(CC(=O)O)Cc1c[c]co1 + [H] (hydrogen atom) | 119.6 |
| C-H | NC(O)(CC(=O)O)Cc1cc[c]o1 + [H] (hydrogen atom) | 119.7 |
| C-H | NC(O)(CC(=O)O)Cc1[c]cco1 + [H] (hydrogen atom) | 120.3 |

## NC(O)(CC(=O)O)[N+](=O)[O-]

| bond | radicals formed | bond dissociation enthalpy (kcal/mol) |
| --- | --- | --- |
| C-N | N[C](O)CC(=O)O + O=[N+][O-] | 58.1 |
| C-C | N[C](O)[N+](=O)[O-] + [CH2]C(=O)O | 66.3 |
| C-N | [NH2] (amino radical) + O=C(O)C[C](O)[N+](=O)[O-] | 81.9 |
| C-O | N[C](CC(=O)O)[N+](=O)[O-] + [OH] (hydroxyl radical) | 83.6 |
| C-C | [CH2]C(N)(O)[N+](=O)[O-] + O=[C]O | 93.9 |
| C-H | NC(O)([CH]C(=O)O)[N+](=O)[O-] + [H] (hydrogen atom) | 97.8 |
| N-H | [NH]C(O)(CC(=O)O)[N+](=O)[O-] + [H] (hydrogen atom) | 106.6 |
| C-O | NC(O)(C[C]=O)[N+](=O)[O-] + [OH] (hydroxyl radical) | 111.3 |
| O-H | NC([O])(CC(=O)O)[N+](=O)[O-] + [H] (hydrogen atom) | 111.6 |
| O-H | NC(O)(CC([O])=O)[N+](=O)[O-] + [H] (hydrogen atom) | 112.5 |

## NC(O)(CC(=O)O)c1ccc(Cl)cc1

| bond | radicals formed | bond dissociation enthalpy (kcal/mol) |
| --- | --- | --- |
| C-C | N[C](O)c1ccc(Cl)cc1 + [CH2]C(=O)O | 70.7 |
| C-N | [NH2] (amino radical) + O=C(O)C[C](O)c1ccc(Cl)cc1 | 75.6 |
| C-O | N[C](CC(=O)O)c1ccc(Cl)cc1 + [OH] (hydroxyl radical) | 83.3 |
| C-C | [CH2]C(N)(O)c1ccc(Cl)cc1 + O=[C]O | 93.8 |
| C-H | NC(O)([CH]C(=O)O)c1ccc(Cl)cc1 + [H] (hydrogen atom) | 94.8 |
| C-Cl | NC(O)(CC(=O)O)c1cc[c]cc1 + [Cl] (chlorine atom) | 94.9 |
| C-C | N[C](O)CC(=O)O + Clc1cc[c]cc1 | 96.4 |
| N-H | [NH]C(O)(CC(=O)O)c1ccc(Cl)cc1 + [H] (hydrogen atom) | 103.3 |
| O-H | NC([O])(CC(=O)O)c1ccc(Cl)cc1 + [H] (hydrogen atom) | 105.2 |
| O-H | NC(O)(CC([O])=O)c1ccc(Cl)cc1 + [H] (hydrogen atom) | 109.5 |
| C-O | NC(O)(C[C]=O)c1ccc(Cl)cc1 + [OH] (hydroxyl radical) | 109.6 |
| C-H | NC(O)(CC(=O)O)c1[c]cc(Cl)cc1 + [H] (hydrogen atom) | 111.6 |
| C-H | NC(O)(CC(=O)O)c1c[c]c(Cl)cc1 + [H] (hydrogen atom) | 112.8 |

## NC(O)(CC=O)OC(F)(F)F

| bond | radicals formed | bond dissociation enthalpy (kcal/mol) |
| --- | --- | --- |
| C-C | N[C](O)OC(F)(F)F + [CH2]C=O | 81.5 |
| C-C | [CH2]C(N)(O)OC(F)(F)F + [CH]=O (formyl radical) | 86.8 |
| C-H | NC(O)(C[C]=O)OC(F)(F)F + [H] (hydrogen atom) | 91.7 |
| C-N | [NH2] (amino radical) + O=CC[C](O)OC(F)(F)F | 94.6 |
| C-H | NC(O)([CH]C=O)OC(F)(F)F + [H] (hydrogen atom) | 96.9 |
| C-O | N[C](CC=O)OC(F)(F)F + [OH] (hydroxyl radical) | 99.1 |
| C-O | N[C](O)CC=O + [O]C(F)(F)F | 100.1 |
| C-O | NC([O])(O)CC=O + F[C](F)F | 101.5 |
| N-H | [NH]C(O)(CC=O)OC(F)(F)F + [H] (hydrogen atom) | 106.4 |
| O-H | NC([O])(CC=O)OC(F)(F)F + [H] (hydrogen atom) | 110.7 |
| C-F | NC(O)(CC=O)O[C](F)F + [F] (fluorine atom) | 128.2 |

## NC(O)(CCCl)c1ccncc1

| bond | radicals formed | bond dissociation enthalpy (kcal/mol) |
| --- | --- | --- |
| C-C | N[C](O)c1ccncc1 + [CH2]CCl | 72.5 |
| C-N | [NH2] (amino radical) + O[C](CCCl)c1ccncc1 | 77.0 |
| C-O | N[C](CCCl)c1ccncc1 + [OH] (hydroxyl radical) | 82.3 |
| C-Cl | [CH2]CC(N)(O)c1ccncc1 + [Cl] (chlorine atom) | 84.5 |
| C-C | [CH2]C(N)(O)c1ccncc1 + [CH2]Cl | 89.8 |
| C-C | N[C](O)CCCl + [c]1ccncc1 | 97.7 |
| C-H | NC(O)(C[CH]Cl)c1ccncc1 + [H] (hydrogen atom) | 97.9 |
| C-H | NC(O)([CH]CCl)c1ccncc1 + [H] (hydrogen atom) | 99.5 |
| N-H | [NH]C(O)(CCCl)c1ccncc1 + [H] (hydrogen atom) | 103.3 |
| O-H | NC([O])(CCCl)c1ccncc1 + [H] (hydrogen atom) | 106.0 |
| C-H | NC(O)(CCCl)c1c[c]ncc1 + [H] (hydrogen atom) | 107.4 |
| C-H | NC(O)(CCCl)c1[c]cncc1 + [H] (hydrogen atom) | 113.4 |

## NC(O)(CCO)c1ccc(C(F)(F)F)cc1

| bond | radicals formed | bond dissociation enthalpy (kcal/mol) |
| --- | --- | --- |
| C-N | [NH2] (amino radical) + OCC[C](O)c1ccc(C(F)(F)F)cc1 | 75.7 |
| C-C | N[C](O)c1ccc(C(F)(F)F)cc1 + [CH2]CO | 75.8 |
| C-O | N[C](CCO)c1ccc(C(F)(F)F)cc1 + [OH] (hydroxyl radical) | 83.9 |
| C-C | [CH2]C(N)(O)c1ccc(C(F)(F)F)cc1 + [CH2]O | 90.1 |
| C-H | NC(O)(C[CH]O)c1ccc(C(F)(F)F)cc1 + [H] (hydrogen atom) | 93.9 |
| C-O | [CH2]CC(N)(O)c1ccc(C(F)(F)F)cc1 + [OH] (hydroxyl radical) | 96.3 |
| C-C | N[C](O)CCO + FC(F)(F)c1cc[c]cc1 | 98.4 |
| C-H | NC(O)([CH]CO)c1ccc(C(F)(F)F)cc1 + [H] (hydrogen atom) | 101.6 |
| N-H | [NH]C(O)(CCO)c1ccc(C(F)(F)F)cc1 + [H] (hydrogen atom) | 103.5 |
| O-H | NC(O)(CC[O])c1ccc(C(F)(F)F)cc1 + [H] (hydrogen atom) | 106.1 |
| O-H | NC([O])(CCO)c1ccc(C(F)(F)F)cc1 + [H] (hydrogen atom) | 108.8 |
| C-C | NC(O)(CCO)c1cc[c]cc1 + F[C](F)F | 111.0 |
| C-H | NC(O)(CCO)c1[c]cc(C(F)(F)F)cc1 + [H] (hydrogen atom) | 113.7 |
| C-H | NC(O)(CCO)c1c[c]c(C(F)(F)F)cc1 + [H] (hydrogen atom) | 113.8 |
| C-F | NC(O)(CCO)c1ccc([C](F)F)cc1 + [F] (fluorine atom) | 119.5 |